**Calculated bonds broken and formed (gas phase, 298.15 K, bond dissociation enthalpies in kJ/mol, ±2 kJ/mol)**

CN(C)CC(=O)C=CCCO + C (methane) → CCC=CC(=O)CN(C)C + CO (methanol): ΔH 24.5 kJ/mol
  broken: C-C in CN(C)CC(=O)C=CCCO 289.7, C-H in C (methane) 438.0
  formed: C-C in CCC=CC(=O)CN(C)C 301.6, C-H in CO (methanol) 401.6

CN(C)CC(=O)C=CCS + O (water) → CN(C)CC(=O)C=CO + CS (methanethiol): ΔH -3.7 kJ/mol
  broken: C-C in CN(C)CC(=O)C=CCS 399.0, O-H in O (water) 496.4
  formed: C-O in CN(C)CC(=O)C=CO 502.4, C-H in CS (methanethiol) 396.7